# Tautomers (calculated, isolated molecules, 298.15 K, ±0.02 eV)

tautomer A,tautomer B,ΔH (A to B) (eV),ΔG (A to B) (eV)
C=CC=C(O)OCBr,C=CCC(=O)OCBr,-0.834,-0.859
N#CCN=C(O)c1cccc(C(=O)O)c1,N#CCNC(=O)c1cccc(C(=O)O)c1,-0.560,-0.571